## Conformers of CSCCCCC1CC1 (calculated, isolated molecules, atoms numbered as in the SMILES, hydrogens last, from a machine-learned potential, ±0.4 kJ/mol)

conformer: shape | relative energy (kJ/mol)
- 1: C1-S2-C3-C4 61°; S2-C3-C4-C5 52°; C3-C4-C5-C6 58°; C4-C5-C6-C7 177°; C5-C6-C7-C8 82° | 0.00
- 2: C1-S2-C3-C4 -71°; S2-C3-C4-C5 -178°; C3-C4-C5-C6 -180°; C4-C5-C6-C7 179°; C5-C6-C7-C8 84° | 0.24
- 3: C1-S2-C3-C4 180°; S2-C3-C4-C5 -179°; C3-C4-C5-C6 180°; C4-C5-C6-C7 -180°; C5-C6-C7-C8 -83° | 0.82
- 4: C1-S2-C3-C4 -63°; S2-C3-C4-C5 -61°; C3-C4-C5-C6 -177°; C4-C5-C6-C7 -62°; C5-C6-C7-C8 -79° | 1.47
- 5: C1-S2-C3-C4 -71°; S2-C3-C4-C5 -179°; C3-C4-C5-C6 -178°; C4-C5-C6-C7 -65°; C5-C6-C7-C8 -79° | 1.62